## Effects of one substituent (computed, isolated molecules)

### Length of the C-C bond

| substituent | molecule | length of the C-C bond (Å) |
| --- | --- | --- |
| mercapto | FCCCS | 1.522 |
| dimethylamino | CN(C)CCCF | 1.522 |
| ethynyl | C#CCCCF | 1.530 |
| H | CCCF | 1.521 |
| methylthio | CSCCCF | 1.524 |
| vinyl | C=CCCCF | 1.531 |
| cyclobutyl | FCCCC1CCC1 | 1.522 |
| fluoro | FCCCF | 1.509 |
| cyclopropyl | FCCCC1CC1 | 1.527 |
| fluoromethyl | FCCCCF | 1.521 |
| chloro | FCCCCl | 1.514 |
| methoxycarbonyl | COC(=O)CCCF | 1.520 |

| substituent | molecule | length of the C-C bond (Å) |
| --- | --- | --- |
| cyanomethyl | CC(=O)OCN(C)C(=O)CCC#N | 1.518 |
| acetamido | CC(=O)NCC(=O)N(C)COC(C)=O | 1.515 |
| ethyl | CCCC(=O)N(C)COC(C)=O | 1.518 |
| vinyl | C=CCC(=O)N(C)COC(C)=O | 1.516 |
| methylsulfonyl | CC(=O)OCN(C)C(=O)CS(C)(=O)=O | 1.516 |
| carboxymethyl | CC(=O)OCN(C)C(=O)CCC(=O)O | 1.520 |
| carbamoyl | CC(=O)OCN(C)C(=O)CC(N)=O | 1.517 |
| acetyl | CC(=O)CC(=O)N(C)COC(C)=O | 1.524 |
| isopropyl | CC(=O)OCN(C)C(=O)CC(C)C | 1.519 |
| chloro | CC(=O)OCN(C)C(=O)CCl | 1.516 |
| dimethylamino | CC(=O)OCN(C)C(=O)CN(C)C | 1.521 |
| nitro | CC(=O)OCN(C)C(=O)C[N+](=O)[O-] | 1.520 |
| formyl | CC(=O)OCN(C)C(=O)CC=O | 1.523 |
| methylthio | CSCC(=O)N(C)COC(C)=O | 1.515 |
| trifluoromethyl | CC(=O)OCN(C)C(=O)CC(F)(F)F | 1.522 |
| tert-butyl | CC(=O)OCN(C)C(=O)CC(C)(C)C | 1.519 |
| H | CC(=O)OCN(C)C(C)=O | 1.510 |
| hydroxy | CC(=O)OCN(C)C(=O)CO | 1.520 |
| ethynyl | C#CCC(=O)N(C)COC(C)=O | 1.528 |
| cyclopropyl | CC(=O)OCN(C)C(=O)CC1CC1 | 1.517 |

### Length of the S-S bond

| substituent | molecule | length of the S-S bond (Å) |
| --- | --- | --- |
| nitro | CC#CCSSC[N+](=O)[O-] | 2.027 |
| isopropyl | CC#CCSSCC(C)C | 2.029 |
| 4-chlorophenyl | CC#CCSSCc1ccc(Cl)cc1 | 2.027 |
| H | CC#CCSSC | 2.027 |
| chloromethyl | CC#CCSSCCCl | 2.031 |
| methyl | CC#CCSSCC | 2.028 |
| 4-nitrophenyl | CC#CCSSCc1ccc([N+](=O)[O-])cc1 | 2.026 |
| bromo | CC#CCSSCBr | 2.027 |
| methylsulfonyl | CC#CCSSCS(C)(=O)=O | 2.020 |
| benzyl | CC#CCSSCCc1ccccc1 | 2.029 |
| silyl | CC#CCSSC[SiH3] | 2.030 |